Bond dissociation enthalpies of CC(C)CCc1cccc(C(C)(C)C)c1, calculated (isolated molecules, 298.15 K, ±3 kJ/mol)

| bond | radicals formed | bond dissociation enthalpy (kJ/mol) |
| --- | --- | --- |
| C-C | C[C](C)c1cccc(CCC(C)C)c1 + methyl radical ([CH3]) | 318.6 |
| C-C | [CH2]C(C)C + [CH2]c1cccc(C(C)(C)C)c1 | 324.0 |
| C-C | methyl radical ([CH3]) + C[CH]CCc1cccc(C(C)(C)C)c1 | 368.3 |
| C-H | CC(C)C[CH]c1cccc(C(C)(C)C)c1 + hydrogen atom ([H]) | 368.5 |
| C-C | isopropyl radical (C[CH]C) + [CH2]Cc1cccc(C(C)(C)C)c1 | 369.0 |
| C-H | C[C](C)CCc1cccc(C(C)(C)C)c1 + hydrogen atom ([H]) | 401.6 |
| C-C | CC(C)CCc1c[c]ccc1 + tert-butyl radical (C[C](C)C) | 411.3 |
| C-H | CC(C)[CH]Cc1cccc(C(C)(C)C)c1 + hydrogen atom ([H]) | 415.5 |
| C-H | [CH2]C(C)CCc1cccc(C(C)(C)C)c1 + hydrogen atom ([H]) | 424.2 |
| C-H | [CH2]C(C)(C)c1cccc(CCC(C)C)c1 + hydrogen atom ([H]) | 428.5 |
| C-C | [CH2]CC(C)C + CC(C)(C)c1c[c]ccc1 | 430.5 |
| C-H | CC(C)CCc1[c]c(C(C)(C)C)ccc1 + hydrogen atom ([H]) | 464.0 |
| C-H | CC(C)CCc1cc[c]c(C(C)(C)C)c1 + hydrogen atom ([H]) | 466.7 |
| C-H | CC(C)CCc1c[c]cc(C(C)(C)C)c1 + hydrogen atom ([H]) | 469.1 |
| C-H | CC(C)CCc1[c]ccc(C(C)(C)C)c1 + hydrogen atom ([H]) | 471.5 |